## Isomers (computed, gas phase, 298.15 K)

### C14H15N3O4S3 (±0.04 eV)

isomer: ΔH relative to the lowest isomer listed (eV)
COC(=O)[C@@H]1CS[C@@]2(C#N)CCS[C@@]2(O)[C@H]1C(=O)Cc1csnn1: 0.000
C=Cc1cncc(S(=O)(=O)c2cc([C@@H](CS)S(N)(=O)=O)ccn2)c1: 0.619

### C6H3F3O3 (±0.02 eV)

O=C(O)c1cocc1C(F)(F)F: 0.000
O=C(O)c1ccc(C(F)(F)F)o1: 0.053
O=c1ccoc(OC(F)(F)F)c1: 0.806
O=Cc1ccc(OC(F)(F)F)o1: 0.991

### C10H14O2 (±0.01 eV)

C=C/C=C(\CC=C)C(=O)COC: 0.000
C=C/C=C(/CC=C)C(=O)COC: 0.084

### C6H8F3NO3 (±0.01 eV)

COCCC(=O)/N=C/OC(F)(F)F: 0.000
COCCC(=O)/N=C\OC(F)(F)F: 0.091